## Computed enthalpies of homolysis (gas phase, 298.15 K, some bonds left out, from a machine-learned potential, ±3 kJ/mol)

### CC(=O)C(N)NC(=O)c1ccccc1

bond  radicals formed                                     enthalpy of homolysis (kJ/mol)
C-N   CC(=O)[CH]NC(=O)c1ccccc1 + [NH2] (amino radical)    299.7
C-H   CC(=O)[C](N)NC(=O)c1ccccc1 + [H] (hydrogen atom)    308.2
C-C   C[C]=O (acetyl radical) + N[CH]NC(=O)c1ccccc1       331.7
C-C   [CH3] (methyl radical) + NC([C]=O)NC(=O)c1ccccc1    374.6
C-H   [CH2]C(=O)C(N)NC(=O)c1ccccc1 + [H] (hydrogen atom)  400.0
C-N   CC(=O)C([NH])N + O=[C]c1ccccc1                      413.1
C-C   CC(=O)C(N)N[C]=O + [c]1ccccc1 (phenyl radical)      427.7
N-H   CC(=O)C([NH])NC(=O)c1ccccc1 + [H] (hydrogen atom)   430.6
N-H   CC(=O)C(N)[N]C(=O)c1ccccc1 + [H] (hydrogen atom)    459.0
C-H   CC(=O)C(N)NC(=O)c1[c]cccc1 + [H] (hydrogen atom)    465.6
C-H   CC(=O)C(N)NC(=O)c1c[c]ccc1 + [H] (hydrogen atom)    471.9
C-H   CC(=O)C(N)NC(=O)c1cc[c]cc1 + [H] (hydrogen atom)    472.2

### CC(=O)C(NC(=O)c1ccccc1)C(C)=O

bond  radicals formed                                          enthalpy of homolysis (kJ/mol)
C-C   C[C]=O (acetyl radical) + CC(=O)[CH]NC(=O)c1ccccc1       270.9
C-H   CC(=O)[C](NC(=O)c1ccccc1)C(C)=O + [H] (hydrogen atom)    346.3
C-C   [CH3] (methyl radical) + CC(=O)C([C]=O)NC(=O)c1ccccc1    364.9
C-N   CC(=O)[CH]C(C)=O + [NH]C(=O)c1ccccc1                     370.6
C-H   [CH2]C(=O)C(NC(=O)c1ccccc1)C(C)=O + [H] (hydrogen atom)  400.6
C-N   CC(=O)C([NH])C(C)=O + O=[C]c1ccccc1                      411.6
C-C   CC(=O)C(N[C]=O)C(C)=O + [c]1ccccc1 (phenyl radical)      430.9
N-H   CC(=O)C([N]C(=O)c1ccccc1)C(C)=O + [H] (hydrogen atom)    456.9
C-H   CC(=O)C(NC(=O)c1[c]cccc1)C(C)=O + [H] (hydrogen atom)    464.8
C-H   CC(=O)C(NC(=O)c1c[c]ccc1)C(C)=O + [H] (hydrogen atom)    472.3
C-H   CC(=O)C(NC(=O)c1cc[c]cc1)C(C)=O + [H] (hydrogen atom)    472.5

### CC(=O)C(NC(=O)c1ccccc1)C(N)=O

bond  radicals formed                                          enthalpy of homolysis (kJ/mol)
C-C   C[C]=O (acetyl radical) + NC(=O)[CH]NC(=O)c1ccccc1       295.0
C-C   CC(=O)[CH]NC(=O)c1ccccc1 + N[C]=O                        297.5
C-H   CC(=O)[C](NC(=O)c1ccccc1)C(N)=O + [H] (hydrogen atom)    346.5
C-N   CC(=O)[CH]C(N)=O + [NH]C(=O)c1ccccc1                     372.0
C-C   [CH3] (methyl radical) + NC(=O)C([C]=O)NC(=O)c1ccccc1    372.8
C-H   [CH2]C(=O)C(NC(=O)c1ccccc1)C(N)=O + [H] (hydrogen atom)  403.1
C-N   CC(=O)C([NH])C(N)=O + O=[C]c1ccccc1                      412.6
C-C   CC(=O)C(N[C]=O)C(N)=O + [c]1ccccc1 (phenyl radical)      432.4
C-N   CC(=O)C([C]=O)NC(=O)c1ccccc1 + [NH2] (amino radical)     434.8
N-H   CC(=O)C([N]C(=O)c1ccccc1)C(N)=O + [H] (hydrogen atom)    463.1
C-H   CC(=O)C(NC(=O)c1[c]cccc1)C(N)=O + [H] (hydrogen atom)    466.1
C-H   CC(=O)C(NC(=O)c1c[c]ccc1)C(N)=O + [H] (hydrogen atom)    472.2
C-H   CC(=O)C(NC(=O)c1cc[c]cc1)C(N)=O + [H] (hydrogen atom)    472.4
N-H   CC(=O)C(NC(=O)c1ccccc1)C([NH])=O + [H] (hydrogen atom)   482.7

### CC(=O)C(NC(=O)c1ccccc1)S(C)(=O)=O

bond  radicals formed                                              enthalpy of homolysis (kJ/mol)
C-S   CC(=O)[CH]NC(=O)c1ccccc1 + C[S](=O)=O                        217.6
C-S   CC(=O)C(NC(=O)c1ccccc1)[S](=O)=O + [CH3] (methyl radical)    296.7
C-C   C[C]=O (acetyl radical) + CS(=O)(=O)[CH]NC(=O)c1ccccc1       318.2
C-C   [CH3] (methyl radical) + CS(=O)(=O)C([C]=O)NC(=O)c1ccccc1    379.8
C-H   CC(=O)[C](NC(=O)c1ccccc1)S(C)(=O)=O + [H] (hydrogen atom)    383.5
C-N   CC(=O)[CH]S(C)(=O)=O + [NH]C(=O)c1ccccc1                     396.3
C-H   [CH2]C(=O)C(NC(=O)c1ccccc1)S(C)(=O)=O + [H] (hydrogen atom)  400.6
C-N   CC(=O)C([NH])S(C)(=O)=O + O=[C]c1ccccc1                      414.2
C-C   CC(=O)C(N[C]=O)S(C)(=O)=O + [c]1ccccc1 (phenyl radical)      436.2
C-H   [CH2]S(=O)(=O)C(NC(=O)c1ccccc1)C(C)=O + [H] (hydrogen atom)  438.9
N-H   CC(=O)C([N]C(=O)c1ccccc1)S(C)(=O)=O + [H] (hydrogen atom)    457.6
C-H   CC(=O)C(NC(=O)c1[c]cccc1)S(C)(=O)=O + [H] (hydrogen atom)    466.7
C-H   CC(=O)C(NC(=O)c1c[c]ccc1)S(C)(=O)=O + [H] (hydrogen atom)    472.9
C-H   CC(=O)C(NC(=O)c1cc[c]cc1)S(C)(=O)=O + [H] (hydrogen atom)    472.9